## Tautomeric equilibria, calculated (isolated molecules, 298.15 K, ±0.02 eV)

tautomer A	tautomer B	ΔH (A to B) (eV)	ΔG (A to B) (eV)
CN(C)C=C(O)N(C)CBr	CN(C)CC(=O)N(C)CBr	-0.730	-0.760
CN(C)C=C(O)N(C)CC(C)(C)C	CN(C)CC(=O)N(C)CC(C)(C)C	-0.836	-0.831
CN(C)C=C(O)N(C)CC(F)(F)F	CN(C)CC(=O)N(C)CC(F)(F)F	-0.813	-0.840
CN(C)CC(=O)N(C)CC(=N)O	CN(C)CC(=O)N(C)CC(N)=O	-0.579	-0.622
CN(C)CC(=O)N(C)C=C(N)O	CN(C)CC(=O)N(C)CC(N)=O	-0.766	-0.804
CN(C)C=C(O)N(C)C=C(N)O	CN(C)CC(=O)N(C)CC(N)=O	-1.777	-1.786
CN(C)C=C(O)N(C)CC(=N)O	CN(C)CC(=O)N(C)CC(N)=O	-1.370	-1.403
CN(C)C=C(O)N(C)CC1CC1	CN(C)CC(=O)N(C)CC1CC1	-0.815	-0.837
CN(C)CC(=O)N(C)C=CO	CN(C)CC(=O)N(C)CC=O	-0.175	-0.194
CN(C)C=C(O)N(C)C=CO	CN(C)CC(=O)N(C)CC=O	-1.099	-1.089
CN(C)C=C(O)N(C)CC=O	CN(C)CC(=O)N(C)CC=O	-0.852	-0.842
CN(C)C=C(O)N(C)CC=C(O)O	CN(C)CC(=O)N(C)CCC(=O)O	-1.754	-1.785
CN(C)CC(=O)N(C)CC=C(O)O	CN(C)CC(=O)N(C)CCC(=O)O	-0.750	-0.787
CN(C)C=C(O)N(C)CCC(=O)O	CN(C)CC(=O)N(C)CCC(=O)O	-0.854	-0.859
CN(C)C=C(O)N(C)CCN	CN(C)CC(=O)N(C)CCN	-0.838	-0.850
CN(C)C=C(O)N(C)CCc1ccccc1	CN(C)CC(=O)N(C)CCc1ccccc1	-0.838	-0.846
CN(C)C=C(O)N(C)CN(C)C	CN(C)CC(=O)N(C)CN(C)C	-0.785	-0.814
CN(C)C=C(O)N(C)CS	CN(C)CC(=O)N(C)CS	-0.781	-0.797
CN(C)C=C(O)N(C)CS(C)(=O)=O	CN(C)CC(=O)N(C)CS(C)(=O)=O	-0.787	-0.811